Reaction enthalpies from bond strengths (computed, gas phase, 298.15 K, bond dissociation enthalpies in kJ/mol, machine-learned potential, ±2 kJ/mol):

CC(=O)OOC(=O)CN + hydrogen fluoride (F) -> NCC(=O)F + peracetic acid (CC(=O)OO)
Broken: C-O in CC(=O)OOC(=O)CN 354.5, F-H in hydrogen fluoride (F) 570.3
Formed: C-F in NCC(=O)F 506.0, O-H in peracetic acid (CC(=O)OO) 403.9
ΔH = 924.8 - 909.9 = 14.9 kJ/mol